**Bond dissociation enthalpies of CC(S)CS(C)(=O)=O (calculated, gas phase, 298.15 K, ±0.5 kcal/mol)**

bond	radicals formed	bond dissociation enthalpy (kcal/mol)
C-C	[CH3] + CS(=O)(=O)C[CH]S	82.0
C-S	C[CH]CS(C)(=O)=O + [SH]	71.0
C-C	C[CH]S + [CH2]S(C)(=O)=O	85.6
C-S	[CH2]C(C)S + C[S](=O)=O	70.1
C-S	CC(S)C[S](=O)=O + [CH3]	71.2
C-H	[CH2]C(S)CS(C)(=O)=O + [H]	101.3
C-H	C[C](S)CS(C)(=O)=O + [H]	90.1
S-H	CC([S])CS(C)(=O)=O + [H]	88.0
C-H	CC(S)[CH]S(C)(=O)=O + [H]	98.8
C-H	[CH2]S(=O)(=O)CC(C)S + [H]	104.7